One bond to hydrogen stretched or pressed, calculated positions (nm) and forces (kJ/mol/nm, ±9). Atoms in the order of the SMILES, hydrogens last

molecule                      bond    relaxed length (nm)  length (nm)  force on H, away from its neighbour (kJ/mol/nm)  energy above the relaxed shape (kJ/mol)
C#C/C=C/S[C@H](C=C)[C@H]1CO1  C8–H18  0.1080               0.1188       -2704                                            16.1
OCC(CO)Cc1ccccc1              C6–H21  0.1089               0.1306       -3833                                            50.9
CC[C@H]1CCCO1                 C2–H12  0.1092               0.1006       3523                                             14.1

**C#C/C=C/S[C@H](C=C)[C@H]1CO1**

atom x y z Fx Fy Fz
C1 0.1890 -0.2373 0.3394 -16 -1 -28
C2 0.1192 -0.2361 0.2408 0 5 8
C3 0.0360 -0.2376 0.1255 -7 -1 -9
C4 0.0176 -0.1285 0.0493 -4 -25 16
S5 -0.0876 -0.1302 -0.0897 -3 3 -3
C6 -0.0617 0.0363 -0.1591 -6 5 4
C7 0.0837 0.0596 -0.1873 110 9 -39
C8 0.1592 0.1509 -0.1263 2424 207 -595
C9 -0.1259 0.1487 -0.0815 -6 9 -13
C10 -0.2346 0.1313 0.0143 -13 10 -8
O11 -0.1004 0.1560 0.0585 17 0 10
H12 0.2504 -0.2373 0.4259 14 -2 17
H13 -0.0134 -0.3309 0.1010 9 9 4
H14 0.0656 -0.0346 0.0726 7 12 5
H15 -0.1150 0.0286 -0.2544 12 6 6
H16 0.1275 -0.0064 -0.2611 0 -12 -6
H17 0.1195 0.2166 -0.0501 82 27 -3
H18 0.2743 0.1619 -0.1536 -2619 -248 626
H19 -0.1184 0.2446 -0.1321 3 4 -1
H20 -0.2711 0.0317 0.0348 -5 -14 7
H21 -0.3032 0.2133 0.0309 2 -3 4

**OCC(CO)Cc1ccccc1**

atom x y z Fx Fy Fz
O1 0.3374 -0.0355 0.0575 0 2 40
C2 0.2358 -0.0808 0.1474 37 3 -29
C3 0.1022 -0.0242 0.1028 129 54 -188
C4 0.1031 0.1286 0.1032 33 19 -15
O5 0.1779 0.1848 -0.0030 -28 58 32
C6 0.0593 -0.0821 -0.0327 2061 972 -2249
C7 -0.0805 -0.0418 -0.0708 166 85 -148
C8 -0.1901 -0.1155 -0.0259 12 -21 18
C9 -0.3199 -0.0770 -0.0577 4 25 -2
C10 -0.3418 0.0363 -0.1352 -25 -17 0
C11 -0.2333 0.1105 -0.1806 7 -4 27
C12 -0.1036 0.0718 -0.1485 -8 46 -21
H13 0.4222 -0.0684 0.0875 1 -3 9
H14 0.2580 -0.0467 0.2490 -2 2 -7
H15 0.2320 -0.1901 0.1474 0 -4 1
H16 0.0292 -0.0555 0.1783 -33 -23 -31
H17 0.0015 0.1659 0.0917 -7 3 0
H18 0.1408 0.1637 0.2000 -4 -5 1
H19 0.2634 0.1408 -0.0027 16 -20 -2
H20 0.0654 -0.1911 -0.0270 114 58 -128
H21 0.1436 -0.0430 -0.1244 -2469 -1178 2685
H22 -0.1735 -0.2042 0.0340 -2 -12 1
H23 -0.4036 -0.1355 -0.0222 1 -4 -5
H24 -0.4426 0.0664 -0.1605 14 -10 8
H25 -0.2496 0.1987 -0.2409 2 11 -11
H26 -0.0191 0.1304 -0.1824 -20 -34 10

**CC[C@H]1CCCO1**

atom x y z Fx Fy Fz
C1 0.0797 0.0136 -0.2521 -39 86 -10
C2 0.1109 -0.0370 -0.1121 -1080 3108 166
C3 -0.0085 -0.0316 -0.0198 -10 81 -31
C4 0.0171 -0.0818 0.1228 11 -22 10
C5 -0.0660 0.0131 0.2114 -5 9 -11
C6 -0.1347 0.1041 0.1093 -27 -5 -11
O7 -0.0497 0.1038 -0.0040 -11 2 15
H8 0.0451 0.1167 -0.2485 2 -13 -18
H9 0.1677 0.0091 -0.3161 4 -6 1
H10 0.0014 -0.0465 -0.2985 7 2 6
H11 0.1907 0.0223 -0.0671 -8 75 9
H12 0.1431 -0.1322 -0.1158 1131 -3333 -152
H13 -0.0920 -0.0880 -0.0640 4 6 3
H14 -0.0121 -0.1861 0.1341 1 7 0
H15 0.1232 -0.0741 0.1463 8 2 5
H16 -0.1380 -0.0394 0.2738 -8 -7 7
H17 -0.0013 0.0714 0.2765 5 2 3
H18 -0.2331 0.0641 0.0818 19 5 9
H19 -0.1465 0.2069 0.1422 -2 3 1